Calculated positions (Å), relaxed molecules. Atoms in the order of the SMILES, hydrogens last

**c1cn([C@H]2CO2)nn1**

Bonds of each atom but hydrogen, with their lengths:
C1: C2 1.37, N8 1.36, H9 1.07
C2: C1 1.37, N3 1.36, H10 1.07
N3: C2 1.36, C4 1.43, N7 1.34
C4: N3 1.43, C5 1.45, O6 1.40, H11 1.08
C5: C4 1.45, O6 1.44, H12 1.08, H13 1.08
O6: C4 1.40, C5 1.44
N7: N3 1.34, N8 1.31
N8: C1 1.36, N7 1.31

Angles: C2–C1–N8 109°, C1–C2–N3 103°, C2–N3–C4 129°, C2–N3–N7 111°, C4–N3–N7 120°, N3–C4–C5 121°, N3–C4–O6 115°, C5–C4–O6 61°, C4–C5–O6 58°, C4–O6–C5 62°, N3–N7–N8 108°, C1–N8–N7 109°

atom x y z
C1 1.36 1.89 -0.22
C2 1.02 0.68 0.33
N3 -0.25 0.48 -0.11
C4 -1.11 -0.64 0.11
C5 -0.60 -2.00 0.05
O6 -0.89 -1.34 1.30
N7 -0.67 1.50 -0.87
N8 0.31 2.36 -0.95
H9 2.27 2.45 -0.13
H10 1.52 -0.01 0.98
H11 -2.13 -0.39 -0.15
H12 -1.27 -2.81 -0.20
H13 0.45 -2.15 -0.14

**O=C[C@H](/C=C\c1ccccc1)CCl**

Bonds of each atom but hydrogen, with their lengths:
O1: C2 1.21
C2: O1 1.21, C3 1.52, H14 1.10
C3: C2 1.52, C4 1.50, C12 1.51, H15 1.10
C4: C3 1.50, C5 1.33, H16 1.08
C5: C4 1.33, C6 1.48, H17 1.09
C6: C5 1.48, C7 1.39, C11 1.39
C7: C6 1.39, C8 1.39, H18 1.09
C8: C7 1.39, C9 1.39, H19 1.09
C9: C8 1.39, C10 1.39, H20 1.08
C10: C9 1.39, C11 1.39, H21 1.08
C11: C6 1.39, C10 1.39, H22 1.08
C12: C3 1.51, Cl13 1.78, H23 1.09, H24 1.09
Cl13: C12 1.78

Angles: O1–C2–C3 124°, C2–C3–C4 107°, C2–C3–C12 110°, C4–C3–C12 113°, C3–C4–C5 127°, C4–C5–C6 127°, C5–C6–C7 122°, C5–C6–C11 119°, C7–C6–C11 119°, C6–C7–C8 120°, C7–C8–C9 121°, C8–C9–C10 119°, C9–C10–C11 120°, C6–C11–C10 121°, C3–C12–Cl13 111°

C3 [C@H]: H15, C4, C12 anticlockwise seen from C2
C4=C5 Z: C3 and C6 on the same side

atom x y z
O1 3.04 0.37 -2.68
C2 2.24 0.52 -1.79
C3 1.26 -0.55 -1.33
C4 1.60 -0.87 0.10
C5 0.90 -0.53 1.18
C6 -0.41 0.16 1.22
C7 -1.49 -0.28 0.46
C8 -2.71 0.39 0.52
C9 -2.87 1.50 1.34
C10 -1.80 1.93 2.12
C11 -0.58 1.26 2.06
C12 1.34 -1.75 -2.25
Cl13 0.09 -2.95 -1.84
H14 2.18 1.47 -1.23
H15 0.26 -0.10 -1.38
H16 2.54 -1.38 0.24
H17 1.33 -0.76 2.15
H18 -1.39 -1.16 -0.17
H19 -3.55 0.03 -0.08
H20 -3.81 2.02 1.39
H21 -1.91 2.79 2.77
H22 0.25 1.60 2.67
H23 2.31 -2.24 -2.17
H24 1.19 -1.46 -3.29

**CS[C@H]1N[C@@H]1c1ccc(Cl)cc1**

Bonds of each atom but hydrogen, with their lengths:
C1: S2 1.81, H13 1.09, H14 1.08, H15 1.09
S2: C1 1.81, C3 1.77
C3: S2 1.77, N4 1.47, C5 1.49, H16 1.08
N4: C3 1.47, C5 1.47, H17 1.02
C5: C3 1.49, N4 1.47, C6 1.49, H18 1.08
C6: C5 1.49, C7 1.40, C12 1.39
C7: C6 1.40, C8 1.39, H19 1.08
C8: C7 1.39, C9 1.39, H20 1.08
C9: C8 1.39, Cl10 1.74, C11 1.39
Cl10: C9 1.74
C11: C9 1.39, C12 1.39, H21 1.08
C12: C6 1.39, C11 1.39, H22 1.09

Angles: C1–S2–C3 99°, S2–C3–N4 121°, S2–C3–C5 117°, N4–C3–C5 60°, C3–N4–C5 61°, C3–C5–N4 59°, C3–C5–C6 121°, N4–C5–C6 117°, C5–C6–C7 119°, C5–C6–C12 121°, C7–C6–C12 120°, C6–C7–C8 120°, C7–C8–C9 119°, C8–C9–Cl10 119°, C8–C9–C11 121°, Cl10–C9–C11 119°, C9–C11–C12 119°, C6–C12–C11 121°

atom x y z
C1 2.89 3.18 0.21
S2 2.67 1.52 0.89
C3 1.13 1.11 0.13
N4 1.08 0.68 -1.27
C5 0.90 -0.32 -0.21
C6 -0.45 -0.94 -0.08
C7 -0.61 -2.05 0.75
C8 -1.86 -2.63 0.91
C9 -2.95 -2.09 0.24
Cl10 -4.52 -2.81 0.44
C11 -2.81 -0.99 -0.59
C12 -1.55 -0.42 -0.75
H13 3.84 3.55 0.59
H14 2.10 3.84 0.54
H15 2.93 3.15 -0.88
H16 0.28 1.70 0.44
H17 2.03 0.62 -1.63
H18 1.73 -0.98 -0.02
H19 0.24 -2.47 1.26
H20 -2.00 -3.49 1.55
H21 -3.67 -0.59 -1.11
H22 -1.41 0.43 -1.41

**O=C[C@H]1C[C@@H]1C=O**

Bonds of each atom but hydrogen, with their lengths:
O1: C2 1.21
C2: O1 1.21, C3 1.48, H8 1.10
C3: C2 1.48, C4 1.50, C5 1.52, H9 1.08
C4: C3 1.50, C5 1.50, H10 1.07, H11 1.08
C5: C3 1.52, C4 1.50, C6 1.48, H12 1.08
C6: C5 1.48, O7 1.21, H13 1.10
O7: C6 1.21

Angles: O1–C2–C3 123°, C2–C3–C4 117°, C2–C3–C5 116°, C4–C3–C5 59°, C3–C4–C5 61°, C3–C5–C4 59°, C3–C5–C6 116°, C4–C5–C6 118°, C5–C6–O7 123°

atom x y z
O1 2.51 -0.28 -0.40
C2 1.66 -1.06 -0.03
C3 0.28 -0.64 0.32
C4 0.11 0.71 0.95
C5 -0.30 0.52 -0.48
C6 -1.75 0.45 -0.78
O7 -2.56 -0.04 -0.02
H8 1.88 -2.13 0.06
H9 -0.43 -1.41 0.60
H10 1.01 1.27 1.12
H11 -0.70 0.81 1.66
H12 0.35 0.93 -1.24
H13 -2.06 0.87 -1.75

**CC#C/C=C/OCC(=O)OC**

Bonds of each atom but hydrogen, with their lengths:
C1: C2 1.46, H12 1.09, H13 1.09, H14 1.09
C2: C1 1.46, C3 1.21
C3: C2 1.21, C4 1.43
C4: C3 1.43, C5 1.34, H15 1.08
C5: C4 1.34, O6 1.36, H16 1.08
O6: C5 1.36, C7 1.40
C7: O6 1.40, C8 1.52, H17 1.09, H18 1.09
C8: C7 1.52, O9 1.20, O10 1.33
O9: C8 1.20
O10: C8 1.33, C11 1.44
C11: O10 1.44, H19 1.08, H20 1.09, H21 1.08

Angles: C1–C2–C3 180°, C2–C3–C4 179°, C3–C4–C5 121°, C4–C5–O6 127°, C5–O6–C7 116°, O6–C7–C8 114°, C7–C8–O9 123°, C7–C8–O10 112°, O9–C8–O10 125°, C8–O10–C11 114°

C4=C5 E: C3 and O6 on opposite sides

atom x y z
C1 -1.17 2.14 3.89
C2 -0.52 1.52 2.74
C3 0.02 1.01 1.79
C4 0.65 0.43 0.65
C5 1.16 -0.81 0.70
O6 1.78 -1.49 -0.30
C7 1.90 -0.81 -1.52
C8 0.58 -0.59 -2.25
O9 0.41 0.32 -3.02
O10 -0.30 -1.55 -1.99
C11 -1.57 -1.38 -2.65
H12 -2.05 1.57 4.19
H13 -1.49 3.15 3.65
H14 -0.49 2.19 4.74
H15 0.70 1.03 -0.25
H16 1.11 -1.41 1.60
H17 2.37 0.17 -1.40
H18 2.53 -1.43 -2.15
H19 -1.43 -1.37 -3.72
H20 -2.17 -2.23 -2.34
H21 -2.03 -0.45 -2.34

**C=C/C(C)=C\C#CC**

Bonds of each atom but hydrogen, with their lengths:
C1: C2 1.34, H9 1.08, H10 1.07
C2: C1 1.34, C3 1.46, H11 1.08
C3: C2 1.46, C4 1.50, C5 1.35
C4: C3 1.50, H12 1.09, H13 1.09, H14 1.09
C5: C3 1.35, C6 1.43, H15 1.08
C6: C5 1.43, C7 1.21
C7: C6 1.21, C8 1.46
C8: C7 1.46, H16 1.09, H17 1.09, H18 1.09

Angles: C1–C2–C3 124°, C2–C3–C4 119°, C2–C3–C5 121°, C4–C3–C5 120°, C3–C5–C6 125°, C5–C6–C7 178°, C6–C7–C8 180°

C3=C5 Z: C2 and C6 on the same side

atom x y z
C1 -2.40 0.70 -1.22
C2 -1.20 0.40 -0.70
C3 -1.01 -0.35 0.54
C4 -2.21 -0.82 1.30
C5 0.23 -0.61 1.01
C6 1.44 -0.21 0.37
C7 2.49 0.12 -0.14
C8 3.75 0.52 -0.75
H9 -3.32 0.41 -0.74
H10 -2.47 1.25 -2.14
H11 -0.30 0.71 -1.21
H12 -1.92 -1.37 2.19
H13 -2.84 0.02 1.60
H14 -2.83 -1.47 0.68
H15 0.34 -1.17 1.93
H16 3.58 1.04 -1.69
H17 4.30 1.19 -0.09
H18 4.38 -0.35 -0.95

**CO/C=C\C=C/CC(=O)O**

Bonds of each atom but hydrogen, with their lengths:
C1: O2 1.42, H11 1.08, H12 1.09, H13 1.09
O2: C1 1.42, C3 1.36
C3: O2 1.36, C4 1.34, H14 1.09
C4: C3 1.34, C5 1.46, H15 1.08
C5: C4 1.46, C6 1.34, H16 1.08
C6: C5 1.34, C7 1.51, H17 1.08
C7: C6 1.51, C8 1.51, H18 1.09, H19 1.08
C8: C7 1.51, O9 1.20, O10 1.35
O9: C8 1.20
O10: C8 1.35, H20 0.97

Angles: C1–O2–C3 114°, O2–C3–C4 122°, C3–C4–C5 123°, C4–C5–C6 125°, C5–C6–C7 125°, C6–C7–C8 111°, C7–C8–O9 126°, C7–C8–O10 111°, O9–C8–O10 123°

C3=C4 Z: O2 and C5 on the same side
C5=C6 Z: C4 and C7 on the same side

atom x y z
C1 0.34 3.53 1.96
O2 0.02 2.18 1.65
C3 -0.08 1.92 0.32
C4 -0.25 0.68 -0.16
C5 -0.30 -0.50 0.69
C6 -0.54 -1.75 0.27
C7 -0.83 -2.13 -1.16
C8 0.44 -2.48 -1.89
O9 0.97 -1.82 -2.74
O10 0.96 -3.64 -1.44
H11 0.33 3.61 3.04
H12 1.32 3.79 1.57
H13 -0.41 4.20 1.54
H14 -0.03 2.79 -0.33
H15 -0.32 0.58 -1.23
H16 -0.12 -0.34 1.74
H17 -0.51 -2.56 0.99
H18 -1.30 -1.31 -1.70
H19 -1.49 -2.99 -1.19
H20 1.79 -3.77 -1.92

**O=[N+]([O-])O[C@H]1C[C@H](C2CC2)CO1**

Bonds of each atom but hydrogen, with their lengths:
O1: N2 1.19
N2: O1 1.19, O3 1.20, O4 1.41
O3: N2 1.20
O4: N2 1.41, C5 1.45
C5: O4 1.45, C6 1.52, O12 1.39, H13 1.08
C6: C5 1.52, C7 1.53, H14 1.09, H15 1.09
C7: C6 1.53, C8 1.50, C11 1.54, H16 1.09
C8: C7 1.50, C9 1.50, C10 1.50, H17 1.09
C9: C8 1.50, C10 1.51, H18 1.09, H19 1.08
C10: C8 1.50, C9 1.51, H20 1.09, H21 1.07
C11: C7 1.54, O12 1.44, H22 1.08, H23 1.09
O12: C5 1.39, C11 1.44

Angles: O1–N2–O3 130°, O1–N2–O4 112°, O3–N2–O4 118°, N2–O4–C5 114°, O4–C5–C6 104°, O4–C5–O12 111°, C6–C5–O12 106°, C5–C6–C7 102°, C6–C7–C8 115°, C6–C7–C11 101°, C8–C7–C11 113°, C7–C8–C9 119°, C7–C8–C10 119°, C9–C8–C10 60°, C8–C9–C10 60°, C8–C10–C9 60°, C7–C11–O12 107°, C5–O12–C11 110°

C7 [C@H]: H16, C8, C11 anticlockwise seen from C6

atom x y z
O1 2.46 0.51 3.74
N2 1.62 1.18 3.23
O3 0.94 2.05 3.70
O4 1.46 0.89 1.86
C5 0.29 1.51 1.27
C6 0.40 1.19 -0.21
C7 -0.16 -0.23 -0.27
C8 -0.69 -0.64 -1.61
C9 -0.80 -2.10 -1.94
C10 0.25 -1.25 -2.61
C11 -1.24 -0.17 0.82
O12 -0.87 0.89 1.72
H13 0.27 2.55 1.55
H14 1.42 1.28 -0.58
H15 -0.24 1.88 -0.76
H16 0.62 -0.92 0.04
H17 -1.47 0.00 -2.01
H18 -0.46 -2.81 -1.19
H19 -1.64 -2.43 -2.53
H20 0.10 -1.01 -3.66
H21 1.27 -1.39 -2.31
H22 -1.32 -1.09 1.38
H23 -2.21 0.08 0.39